**Reaction enthalpies from bond strengths, calculated (isolated molecules, 298.15 K, bond dissociation enthalpies in kJ/mol, machine-learned potential, ±2 kJ/mol)**

[N-]=[N+]=CC(=O)CCl + water (O) → O=C(O)CCl + diazomethane (C=[N+]=[N-])
Broken: C-C in [N-]=[N+]=CC(=O)CCl 376, O-H in water (O) 496
Formed: C-O in O=C(O)CCl 449, C-H in diazomethane (C=[N+]=[N-]) 411
ΔH = 872 - 860 = 12 kJ/mol

N#CCC1OC1CCO + hydrogen fluoride (F) → N#CCC1OC1CF + methanol (CO)
Broken: C-C in N#CCC1OC1CCO 357, F-H in hydrogen fluoride (F) 570
Formed: C-F in N#CCC1OC1CF 453, C-H in methanol (CO) 402
ΔH = 927 - 855 = 72 kJ/mol